Calculated conformers (gas phase, atoms numbered as in the SMILES, hydrogens last, from a machine-learned potential, ±0.004 eV)

**COc1ccc(C(O)(O)CCC(=O)O)cc1**

conformer,shape,relative energy (eV)
1,C1-O2-C3-C4 180°; C5-C6-C7-O8 40°; C6-C7-O8-H22 62°; C6-C7-O9-H23 162°; C6-C7-C10-C11 158°; hydrogen bond O9-H···O13 1.81 Å,0.000
2,C1-O2-C3-C4 0°; C5-C6-C7-O8 -17°; C6-C7-O8-H22 161°; C6-C7-O9-H23 58°; C6-C7-C10-C11 -68°; hydrogen bond O8-H···O13 2.10 Å,0.003
3,C1-O2-C3-C4 180°; C5-C6-C7-O8 37°; C6-C7-O8-H22 -175°; C6-C7-O9-H23 -59°; C6-C7-C10-C11 -62°,0.090
4,C1-O2-C3-C4 -1°; C5-C6-C7-O8 155°; C6-C7-O8-H22 -58°; C6-C7-O9-H23 -175°; C6-C7-C10-C11 -62°,0.091

**COc1ccc(C(O)(O)CP(C)C)cc1**

conformer,shape,relative energy (eV)
1,C1-O2-C3-C4 1°; C5-C6-C7-O8 -140°; C6-C7-O8-H21 60°; C6-C7-O9-H22 171°; C6-C7-C10-P11 -178°,0.000
2,C1-O2-C3-C4 -180°; C5-C6-C7-O8 -38°; C6-C7-O8-H21 -60°; C6-C7-O9-H22 -170°; C6-C7-C10-P11 177°,0.000
3,C1-O2-C3-C4 1°; C5-C6-C7-O8 -37°; C6-C7-O8-H21 -61°; C6-C7-O9-H22 -171°; C6-C7-C10-P11 177°,0.004
4,C1-O2-C3-C4 0°; C5-C6-C7-O8 23°; C6-C7-O8-H21 -176°; C6-C7-O9-H22 -58°; C6-C7-C10-P11 56°,0.087
5,C1-O2-C3-C4 180°; C5-C6-C7-O8 156°; C6-C7-O8-H21 -56°; C6-C7-O9-H22 -177°; C6-C7-C10-P11 -66°,0.109

**COc1ccc(CC(N)(O)O)cc1**

conformer,shape,relative energy (eV)
1,C1-O2-C3-C4 -1°; C5-C6-C7-C8 -104°; C6-C7-C8-N9 51°; C7-C8-N9-H21 67°; C7-C8-O10-H23 156°,0.000
2,C1-O2-C3-C4 1°; C5-C6-C7-C8 -79°; C6-C7-C8-N9 -172°; C7-C8-N9-H21 72°; C7-C8-O10-H23 174°,0.005
3,C1-O2-C3-C4 1°; C5-C6-C7-C8 -76°; C6-C7-C8-N9 -52°; C7-C8-N9-H21 -83°; C7-C8-O10-H23 -67°,0.018
4,C1-O2-C3-C4 -180°; C5-C6-C7-C8 -84°; C6-C7-C8-N9 -176°; C7-C8-N9-H21 56°; C7-C8-O10-H23 79°,0.050
5,C1-O2-C3-C4 -179°; C5-C6-C7-C8 -77°; C6-C7-C8-N9 -53°; C7-C8-N9-H21 73°; C7-C8-O10-H23 65°,0.061